Geometry (computed, gas phase, Å, at the energy minimum)

**O=C(Nc1cccc2c1CCN2)[C@H]1C[C@H]2SCO[C@@H]2N1, C14H17N3O2S**

Rotational constants (GHz): 0.611, 0.159, 0.136

37
O=C(Nc1cccc2c1CCN2)[C@H]1C[C@H]2SCO[C@@H]2N1 C14H17N3O2S
O -2.62 -0.91 1.10
C -1.83 -0.09 0.65
N -0.92 -0.30 -0.33
C -0.64 -1.49 -1.03
C -1.33 -2.69 -0.83
C -0.97 -3.81 -1.58
C 0.06 -3.78 -2.51
C 0.73 -2.58 -2.69
C 0.40 -1.45 -1.95
C 1.28 -0.31 -2.39
C 2.42 -1.06 -3.10
N 1.76 -2.28 -3.59
C -1.82 1.33 1.20
C -1.73 1.30 2.77
C -0.75 2.42 3.02
S 0.41 2.56 4.38
C 1.68 3.23 3.18
O 1.12 3.24 1.87
C 0.18 2.21 1.84
N -0.68 2.14 0.69
H -0.38 0.52 -0.55
H -2.13 -2.73 -0.11
H -1.51 -4.73 -1.41
H 0.32 -4.66 -3.08
H 1.66 0.31 -1.57
H 0.75 0.34 -3.09
H 3.20 -1.30 -2.38
H 2.85 -0.50 -3.92
H 2.38 -3.05 -3.79
H -2.76 1.79 0.89
H -2.70 1.44 3.24
H -1.34 0.34 3.11
H -1.24 3.39 2.87
H 2.55 2.58 3.22
H 1.94 4.25 3.43
H 0.68 1.24 1.96
H -1.00 3.08 0.47

**O=C(Nc1cccc2c1CCN2)[C@H]1C[C@@H]2SCO[C@H]2N1, C14H17N3O2S**

Rotational constants (GHz): 0.552, 0.180, 0.150

37
O=C(Nc1cccc2c1CCN2)[C@H]1C[C@@H]2SCO[C@H]2N1 C14H17N3O2S
O 2.98 0.06 0.91
C 1.96 -0.49 0.57
N 1.04 -0.04 -0.32
C 1.05 1.16 -1.05
C 2.13 2.05 -1.07
C 2.04 3.21 -1.84
C 0.91 3.51 -2.60
C -0.15 2.62 -2.55
C -0.09 1.47 -1.78
C -1.37 0.70 -1.97
C -2.29 1.78 -2.56
N -1.36 2.68 -3.25
C 1.59 -1.85 1.19
C 1.37 -1.68 2.72
C -0.13 -1.51 2.73
S -1.27 -1.76 4.09
C -2.48 -2.51 2.88
O -1.91 -2.47 1.58
C -0.53 -2.62 1.79
N 0.32 -2.41 0.65
H 0.26 -0.66 -0.44
H 3.01 1.83 -0.49
H 2.88 3.88 -1.86
H 0.87 4.41 -3.20
H -1.78 0.27 -1.05
H -1.23 -0.12 -2.68
H -3.03 1.38 -3.24
H -2.81 2.30 -1.74
H -1.72 3.61 -3.42
H 2.44 -2.50 0.99
H 1.67 -2.58 3.26
H 1.94 -0.83 3.11
H -0.38 -0.57 2.23
H -3.41 -1.95 2.86
H -2.66 -3.54 3.20
H -0.35 -3.59 2.27
H 0.49 -3.26 0.13

**O=C(Nc1cccc2c1CCN2)[C@H]1C[C@@H]2SCO[C@@H]2N1, C14H17N3O2S**

Rotational constants (GHz): 0.784, 0.139, 0.124

37
O=C(Nc1cccc2c1CCN2)[C@H]1C[C@@H]2SCO[C@@H]2N1 C14H17N3O2S
O -0.01 -1.12 2.64
C 0.16 -0.37 1.69
N -0.47 -0.46 0.48
C -1.42 -1.40 0.05
C -1.86 -2.48 0.84
C -2.82 -3.35 0.32
C -3.36 -3.18 -0.95
C -2.91 -2.12 -1.71
C -1.94 -1.24 -1.23
C -1.69 -0.18 -2.26
C -2.29 -0.82 -3.52
N -3.34 -1.71 -2.98
C 1.19 0.74 1.75
C 2.58 0.22 1.42
C 3.35 1.46 0.94
S 4.40 2.19 2.23
C 3.60 3.81 1.96
O 2.27 3.52 1.64
C 2.24 2.51 0.64
N 1.01 1.77 0.72
H -0.19 0.25 -0.17
H -1.46 -2.62 1.83
H -3.15 -4.17 0.93
H -4.12 -3.86 -1.32
H -0.64 0.07 -2.40
H -2.22 0.74 -2.00
H -1.52 -1.40 -4.04
H -2.72 -0.09 -4.20
H -3.62 -2.45 -3.60
H 1.16 1.15 2.76
H 3.05 -0.27 2.27
H 2.51 -0.50 0.60
H 3.94 1.26 0.06
H 3.62 4.39 2.88
H 4.09 4.34 1.15
H 2.36 2.98 -0.34
H 0.24 2.40 0.92

**c1ccc2c3c(ccc2c1)OCN[C@H]3CC[C@H]1CCCNCC1, C20H26N2O**

Rotational constants (GHz): 0.325, 0.227, 0.177

49
c1ccc2c3c(ccc2c1)OCN[C@H]3CC[C@H]1CCCNCC1 C20H26N2O
C 2.97 0.59 2.88
C 2.20 -0.57 3.10
C 0.86 -0.59 2.78
C 0.22 0.55 2.22
C -1.16 0.54 1.85
C -1.74 1.74 1.46
C -0.97 2.92 1.30
C 0.37 2.90 1.56
C 0.99 1.73 2.05
C 2.37 1.72 2.37
O -3.07 1.86 1.22
C -3.81 0.79 1.82
N -3.37 -0.50 1.42
C -1.96 -0.75 1.76
C -1.37 -1.70 0.71
C -1.30 -1.09 -0.70
C -0.14 -1.61 -1.55
C -0.41 -1.22 -3.01
C 0.79 -1.23 -3.96
C 1.60 0.07 -3.92
N 2.40 0.22 -2.72
C 1.64 0.27 -1.47
C 1.21 -1.12 -1.02
H 4.02 0.60 3.13
H 2.66 -1.44 3.53
H 0.29 -1.48 2.97
H -1.48 3.81 0.96
H 0.96 3.79 1.42
H 2.94 2.62 2.22
H -4.84 0.95 1.52
H -3.71 0.88 2.90
H -3.49 -0.60 0.42
H -1.93 -1.26 2.73
H -0.38 -2.00 1.02
H -1.98 -2.60 0.69
H -1.20 0.00 -0.63
H -2.24 -1.28 -1.23
H -0.14 -2.70 -1.49
H -0.85 -0.22 -3.04
H -1.18 -1.89 -3.40
H 1.45 -2.08 -3.74
H 0.43 -1.36 -4.98
H 2.28 0.08 -4.77
H 0.89 0.90 -4.06
H 2.95 1.06 -2.81
H 0.77 0.94 -1.54
H 2.30 0.70 -0.71
H 2.00 -1.80 -1.33
H 1.19 -1.14 0.07

**C[C@H]1CCN[C@H]1C(=O)Nc1[nH]nc2cccnc12, C12H15N5O**

Rotational constants (GHz): 0.902, 0.238, 0.206

33
C[C@H]1CCN[C@H]1C(=O)Nc1[nH]nc2cccnc12 C12H15N5O
C -0.90 -0.62 3.12
C 0.60 -0.48 3.01
C 1.31 -1.72 2.47
C 2.65 -1.18 2.03
N 2.27 0.08 1.38
C 1.12 0.66 2.08
C 0.06 1.14 1.12
O -0.83 1.92 1.46
N 0.14 0.62 -0.13
C -0.74 0.89 -1.15
N -1.82 1.69 -1.03
N -2.56 1.80 -2.16
C -1.91 1.02 -3.03
C -2.20 0.73 -4.38
C -1.33 -0.11 -5.03
C -0.20 -0.65 -4.35
N 0.11 -0.41 -3.09
C -0.75 0.42 -2.46
H -1.34 -0.86 2.15
H -1.15 -1.43 3.80
H -1.37 0.29 3.48
H 1.01 -0.27 4.01
H 1.38 -2.51 3.21
H 0.76 -2.11 1.61
H 3.17 -1.83 1.33
H 3.30 -1.02 2.90
H 3.04 0.73 1.30
H 1.39 1.53 2.68
H 0.97 0.06 -0.32
H -2.06 2.17 -0.18
H -3.07 1.16 -4.88
H -1.49 -0.38 -6.06
H 0.46 -1.31 -4.89

**C=C(OC)[C@H]1CCCC[C@@H]1/N=C(/C(C)=O)c1nnsn1, C13H18N4O2S**

Rotational constants (GHz): 0.394, 0.259, 0.240

38
C=C(OC)[C@H]1CCCC[C@@H]1/N=C(/C(C)=O)c1nnsn1 C13H18N4O2S
C -0.16 2.39 0.69
C 0.69 1.38 0.51
O 1.72 1.37 -0.38
C 1.89 2.54 -1.16
C 0.60 0.05 1.22
C 0.24 0.20 2.70
C 0.18 -1.16 3.40
C -0.83 -2.07 2.72
C -0.49 -2.23 1.24
C -0.41 -0.88 0.53
N 0.04 -1.12 -0.83
C -0.49 -0.55 -1.83
C 0.06 -0.87 -3.20
C 1.38 -1.58 -3.26
O -0.59 -0.56 -4.18
C -1.59 0.45 -1.82
N -1.38 1.69 -2.37
N -2.41 2.44 -2.26
S -3.62 1.60 -1.49
N -2.78 0.23 -1.29
H -0.10 3.31 0.13
H -0.94 2.30 1.43
H 2.07 3.40 -0.52
H 1.00 2.72 -1.78
H 2.75 2.36 -1.79
H 1.59 -0.42 1.14
H -0.73 0.68 2.79
H 0.97 0.85 3.18
H 1.17 -1.63 3.37
H -0.08 -1.02 4.45
H -0.86 -3.05 3.20
H -1.83 -1.64 2.82
H -1.23 -2.85 0.73
H 0.48 -2.72 1.13
H -1.39 -0.39 0.57
H 1.65 -1.74 -4.30
H 1.31 -2.53 -2.73
H 2.13 -0.99 -2.75